Enthalpies of isomers (computed, isolated molecules, 298.15 K)

C7H12O4S (±2 kJ/mol)

isomer: relative enthalpy (kJ/mol)
CSC[C@H](C)OC(=O)CC(=O)O: 0
CS(=O)(=O)COC(=O)CC1CC1: 190
C[S@](=O)C(=O)/C=C/[C@@H](O)CCO: 254

C6H13BO2S2 (±2 kJ/mol)

CS[C@]1(B(O)O)CCCSC1: 0
OB(O)CSSCC1CCC1: 66

C9H6N2O4 (±3 kJ/mol)

O=C(O)c1ccc2nc(C(=O)O)[nH]c2c1: 0
N#Cc1cc(C(=O)O)cc(C(=O)CO)n1: 175
O=C(c1cocn1)[C@H]1COc2ncoc21: 382
NC(=O)c1ccc2cc([N+](=O)[O-])oc2c1: 416
CC(=O)c1coc2nccc([N+](=O)[O-])c12: 480
O=[N+]([O-])C1=C[C@H]1c1ccc([N+](=O)[O-])cc1: 953

C7H10BFO2S3 (±1 kJ/mol)

C#C[C@]1(S)CS[C@@](S)(B(O)O)[C@@H](F)C1: 0
C#C[C@]1(S)CS[C@](S)(B(O)O)[C@@H](F)C1: 2
C#C[C@]1(S)CS[C@](S)(B(O)O)[C@H](F)C1: 9